Computed conformers (gas phase, atoms numbered as in the SMILES, hydrogens last, from a machine-learned potential, ±0.4 kJ/mol)

C=C/C=C\CO[C@H](C=C)Cc1ccccc1

{"conformer": "1", "shape": "C1-C2-C3-C4 178°; C3-C4-C5-O6 -117°; C4-C5-O6-C7 69°; C5-O6-C7-C8 -157°; O6-C7-C8-C9 1°", "energy_above_the_lowest_kj_per_mol": 0.00}
{"conformer": "2", "shape": "C1-C2-C3-C4 -178°; C3-C4-C5-O6 -139°; C4-C5-O6-C7 -176°; C5-O6-C7-C8 -69°; O6-C7-C8-C9 128°", "energy_above_the_lowest_kj_per_mol": 0.08}
{"conformer": "3", "shape": "C1-C2-C3-C4 -179°; C3-C4-C5-O6 -132°; C4-C5-O6-C7 -85°; C5-O6-C7-C8 -84°; O6-C7-C8-C9 119°", "energy_above_the_lowest_kj_per_mol": 2.44}
{"conformer": "4", "shape": "C1-C2-C3-C4 179°; C3-C4-C5-O6 129°; C4-C5-O6-C7 175°; C5-O6-C7-C8 -79°; O6-C7-C8-C9 -14°", "energy_above_the_lowest_kj_per_mol": 2.53}

COC(=O)[C@H](OC)OB(O)c1ccncc1O

{"conformer": "1", "shape": "C1-O2-C3-O4 3°; O2-C3-C5-O6 -143°; C3-C5-O6-C7 70°; C3-C5-O8-B9 71°; C5-O8-B9-O10 -13°; hydrogen bond O10-H···O4 2.01 Å; hydrogen bond O17-H···O8 1.86 Å", "energy_above_the_lowest_kj_per_mol": 0.00}
{"conformer": "2", "shape": "C1-O2-C3-O4 -2°; O2-C3-C5-O6 16°; C3-C5-O6-C7 76°; C3-C5-O8-B9 -77°; C5-O8-B9-O10 17°; hydrogen bond O10-H···O4 1.86 Å; hydrogen bond O17-H···O10 1.87 Å", "energy_above_the_lowest_kj_per_mol": 2.38}
{"conformer": "3", "shape": "C1-O2-C3-O4 -1°; O2-C3-C5-O6 82°; C3-C5-O6-C7 70°; C3-C5-O8-B9 169°; C5-O8-B9-O10 -12°; hydrogen bond O10-H···O6 1.93 Å; hydrogen bond O17-H···O10 1.88 Å", "energy_above_the_lowest_kj_per_mol": 4.26}
{"conformer": "4", "shape": "C1-O2-C3-O4 2°; O2-C3-C5-O6 -159°; C3-C5-O6-C7 173°; C3-C5-O8-B9 -86°; C5-O8-B9-O10 16°; hydrogen bond O17-H···O10 1.87 Å", "energy_above_the_lowest_kj_per_mol": 4.29}
{"conformer": "5", "shape": "C1-O2-C3-O4 2°; O2-C3-C5-O6 -180°; C3-C5-O6-C7 171°; C3-C5-O8-B9 -120°; C5-O8-B9-O10 -1°; hydrogen bond O17-H···O8 1.84 Å", "energy_above_the_lowest_kj_per_mol": 4.90}